Electron affinities of radicals, calculated (gas phase, 298.15 K, ±0.02 eV)

radical: anion, electron affinity (eV)
- O=C(O)[C]1CCCO1: O=C(O)[C-]1CCCO1, 1.118
- N[C](Cl)C(=O)OCCc1ccccc1: N[C-](Cl)C(=O)OCCc1ccccc1, 1.528
- [CH2]S(=O)CC(=N)CF: [CH2-]S(=O)CC(=N)CF, 2.130
- [CH2]C(=O)Nc1nncc(Cl)n1: [CH2-]C(=O)Nc1nncc(Cl)n1, 2.374
- CS(=O)[CH]C(=N)CF: CS(=O)[CH-]C(=N)CF, 2.388
- C=CC([O])CC(C=C)C(F)(F)F: C=CC([O-])CC(C=C)C(F)(F)F, 2.601
- O=C([CH]c1cn[nH]c1)c1cnnc(C(=O)O)n1: O=C([CH-]c1cn[nH]c1)c1cnnc(C(=O)O)n1, 2.857
- [N-]=[N+]=CC([NH])=O: [N-]=[N+]=CC([NH-])=O, 3.005
- O=CC1=N[N]C(C2CC2)=C1: O=Cc1cc(C2CC2)[n-]n1, 3.417
- O=CC1=Nc2ccc(Cl)cc2[N]1: O=Cc1nc2ccc(Cl)cc2[n-]1, 3.838
- O=C(CC1=C[N]N=C1)c1cnnc(C(=O)O)n1: O=C(Cc1cn[n-]c1)c1cnnc(C(=O)O)n1, 3.879
- [O]C(=O)c1nncc(C(=O)Cc2cn[nH]c2)n1: O=C(Cc1cn[nH]c1)c1cnnc(C(=O)[O-])n1, 4.420